Geometry (computed, gas phase, Å, at the energy minimum):

48
C15H30N2S
N -0.6798 -0.1265 1.1713
H 1.0737 4.7513 -2.0869
H -1.1029 0.9055 -2.6933
H -0.6210 -3.2434 1.8555
C -2.3256 -1.8965 1.6335
N 1.3553 1.1686 -0.3560
C -1.8806 -0.4642 1.9357
H -0.8381 -2.2901 4.5467
C -0.1871 1.3366 -2.2879
C 1.0340 2.3719 0.4168
H -0.0389 2.4596 0.6067
H -2.6892 0.2565 1.7487
H -0.9525 0.3145 3.7611
H -0.1095 -0.9166 -3.6013
C -1.3957 -2.7954 2.4745
H -2.2870 -2.1307 0.5703
C -0.7672 -1.8731 3.5436
C 0.8573 -0.8613 -1.6342
C 0.2680 0.4939 -1.0803
H 1.5284 2.3010 1.3884
C 1.4966 3.6500 -0.2690
H 2.5441 -1.5818 -2.7541
H -1.6013 1.1724 -0.2289
H 0.2877 -1.7164 3.3262
H -1.0913 -1.6160 -2.3096
H 0.1074 -2.2272 -0.1022
H 0.3031 -2.4858 -2.9288
H 1.0904 4.5007 0.2825
H -2.4507 -0.5812 3.9963
H -1.9550 -3.6124 2.9278
H 2.9770 -0.3260 -1.5905
C -0.0727 -1.4933 -2.6783
H 2.1807 0.1055 -3.0955
C 1.0651 3.7225 -1.7297
H 1.7434 3.1467 -2.3579
H 1.6641 -1.5333 0.3005
H 0.5649 1.3084 -3.0740
H -1.5866 -0.5240 -0.6507
C -1.5264 -0.5475 3.4166
H 1.7700 0.4869 0.2622
C -0.9828 0.2633 -0.1994
H 1.5618 -2.7690 -0.9505
C 1.0548 -1.9013 -0.5244
S -0.5980 3.0807 -2.0359
H 2.5857 3.7197 -0.2263
C 2.2202 -0.6417 -2.3042
H -3.3627 -2.0154 1.9514
H -0.2309 0.6540 1.6334
SMILES: CC(C)(C)[C@]1(CNC2CCCC2)CSCCCN1

54
C18H30N2O2S2
C 0.8508 0.7926 0.4953
C 0.7184 -2.9924 -1.9551
C -4.5402 0.3646 0.9269
H -3.8695 -0.0478 -1.0634
C -2.1304 0.0990 0.1835
H -1.7033 0.5224 -1.8967
C 1.3118 -1.6268 -0.2842
O 0.9568 -2.3602 -4.3858
H 2.2271 1.3513 2.8466
C 1.8536 -0.3849 0.3379
C -3.5385 0.5413 -0.2033
C -0.1419 0.4356 1.6271
C 0.6447 -2.7090 0.2627
H -2.1974 -0.9415 0.5274
H -0.1787 -0.6512 1.7450
N 1.8970 -4.5532 -3.8684
H -2.4638 -0.3370 2.8923
H 1.7866 2.9803 -1.1381
H -3.5187 1.5895 -0.5147
C 0.7624 3.2250 1.3401
N 1.3758 -1.8344 -1.6317
S 0.6566 -3.5178 -3.6044
H 0.2148 0.8311 2.5800
H 0.0078 3.4969 0.6033
C -2.4309 0.7183 2.6064
H 3.5048 1.1788 1.6409
H -1.5844 1.9614 1.1084
O -0.5267 -4.2882 -3.7712
H -0.2856 -4.4950 -0.7258
H 2.8034 -4.1201 -3.7686
H 3.1250 2.7614 2.3006
C 2.4503 2.6188 -0.3544
H 0.4523 -2.8575 1.3115
C -1.5729 0.8983 1.3622
H 1.3708 4.1115 1.5234
C 0.2598 -3.5698 -0.7926
C 1.6727 2.0892 0.8572
H -4.6118 -0.6883 1.2081
C 0.0615 1.0262 -0.8119
H -0.2739 2.0643 -0.8300
H 1.8068 -5.4142 -3.3492
H 2.2359 -0.6467 1.3244
H 0.7303 0.9249 -1.6707
H 2.7104 -0.0569 -0.2537
H -0.8741 -0.8773 -1.2792
H 3.0756 3.4559 -0.0412
H 1.6990 -1.1784 -2.3225
C -1.1693 0.1387 -1.0243
H 0.2560 2.9778 2.2726
H 3.1107 1.8673 -0.7873
C 2.6879 1.8170 1.9750
H -5.5338 0.6986 0.6313
S -4.1149 1.3330 2.3915
H -2.0168 1.2776 3.4467
SMILES: CC(C)(C)[C@]1(Cc2ccc(S(N)(=O)=O)[nH]2)CC[C@@H]2CCSC[C@H]2C1

54
C18H30N2O2S2
N 2.0318 0.8326 1.5740
H 0.7007 -1.8268 0.9984
H 4.2811 0.0297 4.0531
N 4.8642 0.7940 3.7445
H 2.2435 -0.1004 1.2633
H 1.3462 1.4422 -2.2253
C -3.3501 -2.4445 0.2186
C 1.0151 2.7570 1.9553
C -1.2529 1.2127 -2.7086
C -0.6495 1.5716 -1.3421
H 4.8153 1.5983 4.3528
C -0.6140 0.3263 -0.3751
H -2.4907 -4.4022 -2.7595
H -2.3960 -4.8644 -1.0600
H -1.6441 3.4727 -1.5273
H -0.8385 -3.5752 0.4807
H 0.3895 -0.8439 -1.8770
H -2.4919 2.3595 -0.4617
C 0.8177 1.4556 1.5285
H 2.8924 3.8217 2.5668
H -1.8064 -1.6026 1.3674
H -2.2156 -0.6342 -1.4754
H 1.2831 -2.6170 -0.4512
C 2.3918 2.9296 2.2331
O 4.7095 -0.0567 1.4591
H -1.2709 1.3795 1.3963
C 0.7559 2.1273 -1.6174
C -0.8570 -2.7045 -0.1856
C 0.4840 -1.9805 -0.0639
H -1.0720 -2.4259 -2.3319
H -2.7584 0.1966 -0.0389
C 2.9953 1.7191 1.9789
C -2.3747 -4.0159 -1.7479
C -1.0752 -3.2384 -1.6036
H -1.0734 2.0393 -3.3974
H -4.1310 -1.7569 0.5455
C -1.5029 2.7061 -0.7642
H 0.6621 3.0586 -2.1784
S 4.6305 1.1805 2.1697
H -3.3764 -3.3158 0.8769
H 0.2464 3.5061 2.0407
H -1.0241 3.1818 0.0897
H -0.5153 -0.1473 1.7265
C 0.4983 -0.6459 -0.8091
C -1.9783 -1.7752 0.2999
H 1.4753 -0.1753 -0.7037
C -1.9581 -0.4347 -0.4375
H -0.2368 -3.8956 -1.8533
S -3.8196 -2.9772 -1.4425
C -0.4294 0.7489 1.1114
H 1.3103 2.3471 -0.7073
H -2.3295 1.0580 -2.6575
H -0.7996 0.3219 -3.1446
O 5.4924 2.2824 1.9169
SMILES: CC(C)(C)[C@]1(Cc2ccc(S(N)(=O)=O)[nH]2)CC[C@@H]2CCSC[C@@H]2C1

46
C16H25N3S2
H 2.9865 -0.6172 -2.3759
C 1.3820 1.5591 -1.8996
C -0.9395 -0.6888 -1.4942
H -2.1581 -0.1121 0.8810
C -1.4563 0.6395 1.2640
H 1.7013 -2.1430 3.2735
S -2.0918 -0.7700 3.4788
N -0.4090 0.9811 0.3067
C 0.1022 -0.1491 -0.4681
H 0.8013 -1.8775 5.4975
C -2.1382 2.0027 -4.4303
H 1.2758 -0.0818 2.2281
H 2.7387 -0.4527 0.5224
H 2.3805 1.8172 -2.2551
H -2.0322 1.5387 1.4735
C -1.1341 -1.1020 4.9890
H 3.4559 0.8042 -0.4866
C 1.4758 0.2456 -1.1089
H 1.0352 2.3784 -1.2714
S 0.2878 -1.5929 0.6749
C 0.4138 -0.7468 2.2697
H 2.0089 -1.8201 -1.5335
C 1.9761 -0.8564 -2.0430
N -1.9216 1.3868 -2.2291
C 0.3702 -1.2390 4.7255
H -0.7226 -1.0424 -4.2202
H -1.3280 -0.3240 5.7256
H -0.8033 1.6402 -0.3568
H 2.2008 1.2342 0.6802
C 2.5288 0.4679 -0.0206
H -0.5018 0.9795 3.1494
C -1.1712 -0.0973 -3.9485
H 0.8528 -0.2643 4.8224
C -1.5802 0.8120 -4.8942
H -2.4752 2.7727 -5.1096
H 0.0276 -2.6763 3.1634
H -1.5365 -2.0378 5.3753
H -1.8336 -0.9421 -0.9241
H 0.7374 1.4906 -2.7728
H 1.3552 -0.9516 -2.9341
H -1.4765 0.6255 -5.9531
C -0.8232 0.1236 2.5523
N -2.3068 2.2778 -3.1420
H -0.5724 -1.6216 -1.9225
C -1.3489 0.2380 -2.6012
C 0.6664 -1.8084 3.3422
SMILES: CC(C)(C)[C@]1(Cc2cccnn2)NC[C@H]2SCCC[C@H]2S1

46
C16H25N3S2
H -0.9262 -1.5801 -2.1748
C 0.3309 3.3758 2.6230
C 1.1387 0.8831 1.7281
C 0.9500 -0.5996 -2.2104
H -3.2265 -0.6840 -0.0901
H 0.4302 -2.5366 -1.5679
C -0.3982 -1.1929 -0.1129
H -1.3377 -3.7668 -1.0502
S -0.9639 0.5928 -0.0277
H -0.5188 0.5857 -3.2505
H -1.0586 -2.4469 2.4047
H -3.6877 -2.3814 -0.1077
H 3.6336 1.6532 -3.5060
N 2.2364 -0.8044 -1.9153
H 1.3566 0.9486 -0.3714
C -2.8991 -1.6808 -0.3844
H 0.1750 -0.8402 2.5931
C -1.6077 -2.0876 0.3332
C 2.8187 1.0316 -3.1624
C 0.9958 -0.6505 1.9084
H -0.2492 3.9152 3.3706
C -0.2261 3.5906 1.2251
C 0.5307 0.4514 -3.0341
H -0.3294 -3.8400 0.4062
C 1.4977 1.2944 -3.5270
H 1.8958 -1.0410 2.3809
H -2.0606 -4.1843 0.4956
H 1.3639 3.7253 2.6838
N 3.1779 0.0159 -2.3855
S 0.2461 1.6401 3.1120
C -1.8652 -1.9850 1.8377
C 0.6009 2.8494 0.1822
H 2.1914 1.1718 1.8049
H 1.6332 3.2120 0.2331
H -1.2641 3.2550 1.1934
H 0.2336 3.0722 -0.8211
H 1.6140 -1.3812 0.1038
H 1.2586 2.1302 -4.1682
C -0.0208 -1.5448 -1.5739
C 0.6445 1.3335 0.3590
C -1.3074 -3.5568 0.0183
H -2.7835 -2.5250 2.0726
H -1.9875 -0.9508 2.1585
H -0.2156 4.6580 0.9934
H -2.8081 -1.7070 -1.4698
N 0.7876 -1.4183 0.6897
SMILES: CC(C)(C)[C@]1(Cc2cccnn2)NC[C@@H]2SCCC[C@@H]2S1